# Computed bonds broken and formed (isolated molecules, 298.15 K, bond dissociation enthalpies in kcal/mol, from a machine-learned potential, ±0.6 kcal/mol)

CC(C)c1ccc2cccc([N+](=O)[O-])c2c1 + hydrogen bromide, Br -> CC(C)c1ccc2cccc(Br)c2c1 + O=[NH+][O-]; broken C-N in CC(C)c1ccc2cccc([N+](=O)[O-])c2c1 70.7, Br-H in hydrogen bromide, Br 87.2; formed C-Br in CC(C)c1ccc2cccc(Br)c2c1 82.5, N-H in O=[NH+][O-] 70.4; ΔH 157.9 - 152.9 = 5.0 kcal/mol

CC(C)c1cccc2ccc(C#N)cc12 + chlorine, ClCl -> CC(C)c1ccc(Cl)c2ccc(C#N)cc12 + hydrogen chloride, Cl; broken C-H in CC(C)c1cccc2ccc(C#N)cc12 113.6, Cl-Cl in chlorine, ClCl 57.8; formed C-Cl in CC(C)c1ccc(Cl)c2ccc(C#N)cc12 97.1, H-Cl in hydrogen chloride, Cl 103.0; ΔH 171.4 - 200.1 = -28.7 kcal/mol